Calculated forces (±0.00018 hartree/bohr), one bond to hydrogen stretched or pressed. Atoms in the order of the SMILES, hydrogens last

molecule                        bond    relaxed length (bohr)  length (bohr)  force on H, away from its neighbour (hartree/bohr)  energy above the relaxed shape (hartree)
CC(=O)C[C@H](O)[C@@H](O)CP(C)C  C9–H22  2.064                  2.684          -0.0862                                             0.0361
O[C@H](CCl)[C@H](O)c1ccncc1     C5–H17  2.073                  2.694          -0.0801                                             0.0342